Relaxed molecules: computed positions (Å); atoms in the order of the SMILES, hydrogens last

## C#C/C=C/C=N\COC

Double bonds: C3=C4, C5=N6
Triple bond: C1#C2

Positions:
C1 2.420 1.056 3.992
C2 2.205 1.079 2.804
C3 1.969 1.129 1.404
C4 1.016 0.411 0.782
C5 0.833 0.519 -0.662
N6 -0.018 -0.096 -1.388
C7 -0.930 -1.031 -0.758
O8 -1.679 -1.720 -1.710
C9 -2.555 -0.868 -2.420
H10 2.603 1.032 5.038
H11 2.604 1.787 0.822
H12 0.382 -0.247 1.359
H13 1.505 1.208 -1.171
H14 -1.597 -0.484 -0.076
H15 -0.388 -1.794 -0.198
H16 -3.249 -0.369 -1.734
H17 -3.118 -1.495 -3.104
H18 -2.002 -0.114 -2.979

## C=C/C=C(\SC)C(=O)Cl

Double bonds: C1=C2, C3=C4, C7=O8

Positions:
C1 -0.673 3.157 0.204
C2 -0.100 1.976 -0.069
C3 -0.827 0.735 0.074
C4 -0.366 -0.493 -0.259
S5 1.168 -0.708 -1.092
C6 1.956 -1.992 -0.098
C7 -1.199 -1.708 -0.088
O8 -0.959 -2.784 -0.532
Cl9 -2.674 -1.497 0.909
H10 -1.705 3.216 0.523
H11 -0.124 4.083 0.110
H12 0.929 1.925 -0.397
H13 -1.832 0.805 0.470
H14 1.408 -2.925 -0.165
H15 2.053 -1.669 0.935
H16 2.948 -2.119 -0.526